Computed electron affinities of radicals (isolated molecules, 298.15 K, ±2 kJ/mol)

| radical | anion | electron affinity (kJ/mol) |
| --- | --- | --- |
| [CH2]C(=O)ON1CCC([N+](=O)[O-])CC1=O | [CH2-]C(=O)ON1CCC([N+](=O)[O-])CC1=O | 235 |
| CC(=O)ON1CCC([N+](=O)[O-])[CH]C1=O | CC(=O)ON1CCC([N+](=O)[O-])[CH-]C1=O | 275 |
| [NH]Cc1cccc(N)c1SCC(N)=O | [NH-]Cc1cccc(N)c1SCC(N)=O | 116 |
| [NH]c1cccc(CN)c1SCC(N)=O | [NH-]c1cccc(CN)c1SCC(N)=O | 252 |
| NCc1cccc(N)c1S[CH]C(N)=O | NCc1cccc(N)c1S[CH-]C(N)=O | 197 |
| [NH]C(=O)CSc1c(N)cccc1CN | [NH-]C(=O)CSc1c(N)cccc1CN | 335 |